**Calculated enthalpies of isomers of C8H18O2Si (gas phase, 298.15 K, from a machine-learned potential, ±0.009 eV)**

| isomer | enthalpy above the lowest of these (eV) |
| --- | --- |
| C[Si](C)(C)/C=C/[C@@H](O)CCO | 0.000 |
| C[Si](C)(C)/C=C\[C@@H](O)CCO | 0.070 |